Reaction thermochemistry (calculated, isolated molecules, 298.15 K, from a machine-learned potential, ±0.9 kcal/mol)

| reaction | type | heat of reaction (kcal/mol) | ΔG (kcal/mol) |
| --- | --- | --- | --- |
| CS(=O)(=O)c1nc2ccc(C#N)cc2[nH]1 + C → C#N + Cc1ccc2nc(S(C)(=O)=O)[nH]c2c1 | exchange of groups with methane | 8.0 | 7.0 |
| CS(=O)(=O)c1nc2ccc(C(F)(F)F)cc2[nH]1 + C → Cc1ccc2nc(S(C)(=O)=O)[nH]c2c1 + FC(F)F | exchange of groups with methane | 4.8 | 2.3 |
| CS(=O)(=O)c1nc2ccc(C3CC3)cc2[nH]1 + ClCl → CS(=O)(=O)c1nc2ccc(C3CC3Cl)cc2[nH]1 + Cl | chlorination of a saturated carbon | -28.0 | -27.2 |
| CS(=O)(=O)c1nc2ccc(CN)cc2[nH]1 + ClCl → NCc1ccc2nc(S(=O)(=O)CCl)[nH]c2c1 + Cl | chlorination of a saturated carbon | -22.8 | -21.9 |
| CS(=O)(=O)c1nc2ccc(N)cc2[nH]1 + ClCl → Nc1ccc2nc(S(=O)(=O)CCl)[nH]c2c1 + Cl | chlorination of a saturated carbon | -22.9 | -22.0 |
| CS(=O)(=O)c1nc2ccc(O)cc2[nH]1 + ClCl → O=S(=O)(CCl)c1nc2ccc(O)cc2[nH]1 + Cl | chlorination of a saturated carbon | -22.8 | -21.9 |